Electron affinities of radicals, calculated (gas phase, 298.15 K, machine-learned potential, ±2 kJ/mol):

radical: anion, electron affinity (kJ/mol)
- CSc1cc([N]C(C)=O)on1: CSc1cc([N-]C(C)=O)on1, 307
- [CH2]C(=O)Nc1cc(SC)no1: [CH2-]C(=O)Nc1cc(SC)no1, 224
- COC1CCCC[C]1C(C)=O: COC1CCCC[C-]1C(C)=O, 171
- [CH2]C(=O)C1CCCCC1OC: [CH2-]C(=O)C1CCCCC1OC, 194
- [C]#CC1CC1OCC: [C-]#CC1CC1OCC, 277
- [O]N=Cc1cnsc1: [O-]N=Cc1cnsc1, 205